Enthalpies of homolysis, calculated (gas phase, 298.15 K, from a machine-learned potential, ±0.5 kcal/mol)

**C#CC(C)CC(C)=O**

| bond | radicals formed | enthalpy of homolysis (kcal/mol) |
| --- | --- | --- |
| C-H | [C]#CC(C)CC(C)=O + [H] (hydrogen atom) | 133.1 |
| C-C | [C]#C + C[CH]CC(C)=O | 123.7 |
| C-H | C#CC([CH2])CC(C)=O + [H] (hydrogen atom) | 102.6 |
| C-H | C#CC(C)CC([CH2])=O + [H] (hydrogen atom) | 96.4 |
| C-H | C#CC(C)[CH]C(C)=O + [H] (hydrogen atom) | 93.1 |
| C-H | C#C[C](C)CC(C)=O + [H] (hydrogen atom) | 86.7 |
| C-C | C#CC([CH2])C + C[C]=O (acetyl radical) | 84.9 |
| C-C | C#CC(C)C[C]=O + [CH3] (methyl radical) | 84.9 |
| C-C | C#C[CH]CC(C)=O + [CH3] (methyl radical) | 78.9 |
| C-C | C#C[CH]C + [CH2]C(C)=O | 72.3 |

**C#CC(C)CC(N)=O**

| bond | radicals formed | enthalpy of homolysis (kcal/mol) |
| --- | --- | --- |
| C-H | [C]#CC(C)CC(N)=O + [H] (hydrogen atom) | 133.0 |
| C-C | [C]#C + C[CH]CC(N)=O | 123.6 |
| N-H | C#CC(C)CC([NH])=O + [H] (hydrogen atom) | 112.5 |
| C-H | C#CC([CH2])CC(N)=O + [H] (hydrogen atom) | 102.7 |
| C-N | C#CC(C)C[C]=O + [NH2] (amino radical) | 99.0 |
| C-H | C#CC(C)[CH]C(N)=O + [H] (hydrogen atom) | 95.5 |
| C-C | C#CC([CH2])C + N[C]=O | 88.7 |
| C-H | C#C[C](C)CC(N)=O + [H] (hydrogen atom) | 86.6 |
| C-C | C#C[CH]CC(N)=O + [CH3] (methyl radical) | 78.4 |
| C-C | C#C[CH]C + [CH2]C(N)=O | 74.7 |